**Geometry (computed, isolated molecules, Å, at the energy minimum)**

21
C4H9N7O
H -2.886 -1.501 0.469
C -2.154 -1.349 -0.321
C 2.462 0.262 0.331
H -2.985 1.934 -0.758
N -1.749 0.937 0.452
N 2.056 2.223 1.031
H 0.503 -1.495 -0.157
H -3.555 1.670 0.753
N 1.129 0.420 0.378
H 2.637 -2.082 -1.439
H -1.609 -2.274 -0.491
O 2.934 -1.169 -1.411
C -1.202 -0.258 0.057
N 3.097 -0.932 -0.002
H -1.099 1.696 0.603
N 0.900 1.679 0.814
C 0.123 -0.514 0.059
H -2.702 -1.087 -1.223
H 4.091 -0.781 0.131
N 3.052 1.367 0.732
N -3.042 1.253 -0.010

Structure: C/C(=C/n1nnnc1NO)NN

21
C4H9N7O
N -2.592 1.620 0.204
C 1.564 -1.301 0.817
H -3.417 1.137 -0.132
H -0.280 0.452 -2.733
H 3.178 -0.297 1.287
H -1.415 -0.272 1.236
N -1.546 1.550 -0.740
H 0.724 -0.654 -1.796
N -0.011 -2.707 0.315
H -2.818 2.592 0.352
N 0.257 -1.394 0.529
N 2.117 -2.488 0.772
H 1.240 1.364 1.717
C -0.707 0.447 -0.642
H -1.816 1.749 -1.693
C -0.722 -0.373 0.420
H 1.020 1.086 -1.722
O 1.649 0.599 2.130
N 2.224 -0.093 1.017
C 0.247 0.321 -1.787
N 1.103 -3.338 0.447

Structure: C/C(=C\n1nnnc1NO)NN

25
C9H7N5O3S
S -2.693 1.521 -1.060
H 0.989 -1.681 -3.211
H -0.011 1.789 1.270
H -3.194 -2.013 1.207
N 1.251 -1.427 -2.273
N -0.863 -1.151 1.149
N 0.367 -1.379 -1.304
C 3.721 -0.454 0.022
O 4.753 -0.400 -0.584
C -1.840 -0.446 0.731
N -1.943 2.971 -1.181
H -0.365 3.929 -0.250
C 1.103 -1.011 -0.249
C -0.956 3.026 -0.305
C 0.463 -0.794 1.065
H -3.873 -0.373 1.377
N 2.497 -1.130 -1.971
C -1.681 0.909 0.177
H -3.639 -1.061 -0.224
O 1.099 -0.412 2.036
H 2.714 -0.254 1.651
O 3.634 -0.169 1.316
C 2.446 -0.852 -0.668
C -3.222 -1.015 0.784
C -0.757 1.879 0.496

Structure: C/C(=N/C(=O)c1n[nH]nc1C(=O)O)c1ccns1

47
C16H28N2O
N 1.925 -0.704 3.476
C 0.477 -0.671 3.300
C 1.223 -0.709 -3.840
H 0.388 -0.586 0.552
H 3.664 -1.050 2.385
C -2.021 1.343 3.477
H 2.771 -0.055 0.271
H 2.261 -1.939 1.774
H -1.547 2.306 3.660
C -1.134 -1.404 -3.042
H -1.722 -1.190 1.128
H 0.103 -1.614 2.872
C 2.291 0.141 1.233
H -1.909 -1.556 -5.129
H -0.633 2.712 -2.406
H -1.888 0.726 4.368
H 1.104 2.904 -2.465
H -3.091 1.509 3.351
H 2.694 1.078 1.621
H 2.005 -1.257 -3.299
H 2.167 -1.415 4.153
H 0.498 1.402 2.823
C 0.443 1.468 -1.028
C 0.266 2.748 -1.788
H 1.624 -0.400 -4.805
H -1.315 -0.754 -0.998
C -1.019 -0.342 -1.963
C 0.090 0.486 2.385
H 1.048 -0.568 -1.394
C -2.178 -0.627 1.943
C -1.273 -0.975 -4.479
C 0.011 -1.587 -4.009
C 0.407 0.194 -1.850
C -1.428 0.670 2.243
O 0.925 0.486 -3.141
H 0.012 -0.547 4.278
N 0.573 1.522 0.238
H 0.196 3.572 -1.084
H -3.209 -0.411 1.662
H -1.573 1.350 1.399
H -1.264 0.091 -4.662
H -1.667 -2.300 -2.761
H -1.695 0.489 -2.174
C 0.787 0.318 1.030
C 2.591 -0.982 2.211
H -2.206 -1.278 2.818
H 0.227 -2.596 -4.332

Structure: C/C(=N/[C@H]1CCNC[C@@H]1C(C)C)[C@H]1C[C@H]2C[C@H]2CO1

43
C14H22N4O3
H -0.644 -2.207 -1.312
H -3.276 0.330 -1.239
H 3.901 -1.361 1.896
H 0.086 1.352 -4.044
C 2.375 1.212 1.252
C -0.516 -1.583 1.339
H 1.023 1.240 -2.562
H -0.435 2.581 -1.604
C -0.003 0.168 -0.135
H -3.865 -3.410 0.997
H 0.378 -2.122 1.011
N 0.317 1.584 -0.093
H 0.801 3.985 -0.006
C 3.363 1.741 2.120
H -1.741 0.096 -3.134
C -1.841 -3.554 0.598
C 1.341 2.002 0.548
C 1.554 3.490 0.598
H -3.229 -5.017 0.890
H -2.600 0.648 0.367
H -0.230 -0.768 -2.915
H -2.615 -1.574 0.914
H -2.355 -1.872 -1.550
N -3.082 -4.024 0.894
C -1.488 -1.623 -0.933
H 0.870 -0.416 -0.456
O -0.896 -4.298 0.408
C -0.806 0.096 -2.567
C -2.404 0.707 -0.702
H -2.279 1.751 -0.968
H 3.496 2.761 2.430
C -1.714 -2.047 0.519
C 4.125 0.662 2.491
C -1.175 -0.122 -1.084
O -0.337 -0.190 1.196
H 2.547 3.755 0.234
H 4.978 0.570 3.139
H 1.472 3.847 1.625
O -0.564 2.561 -2.565
H -0.667 -1.765 2.402
C 0.005 1.328 -2.957
N 3.595 -0.407 1.854
N 2.536 -0.107 1.102

Structure: C/C(=N/[C@H]1OC[C@H](C(N)=O)C[C@]1(C)CCO)c1cc[nH]n1

43
C14H22N4O3
C 1.037 -1.693 -0.150
H -0.697 2.982 -0.517
C 0.081 1.711 3.584
H -2.605 4.947 -0.236
H 2.287 0.718 0.285
C -0.341 1.570 2.152
H 4.735 -2.603 -1.863
C -0.950 -2.686 -2.201
H -2.488 -2.477 -3.372
H 3.233 -2.452 -2.713
C -1.206 2.657 1.636
H -0.592 -0.589 -2.279
O -1.571 -2.736 -3.478
H -3.338 4.785 2.187
H 1.054 -2.756 -0.398
H -0.794 1.824 4.222
O 4.091 -1.076 -0.005
C 3.381 -1.388 -0.942
H -2.095 -1.028 -1.496
H -2.253 -1.441 0.891
C 1.867 0.575 -0.711
H 0.656 0.838 3.877
H -1.338 0.781 -0.067
H 0.683 2.611 3.709
C -0.350 0.352 0.124
N 0.070 0.551 1.499
H 1.626 -1.023 -2.120
N -2.648 4.201 1.753
H 0.087 -2.964 -2.382
C -1.278 3.242 0.349
H 1.417 -1.588 0.868
H 2.414 1.195 -1.418
O 0.519 1.035 -0.766
C -1.246 -1.863 0.859
C -0.397 -1.154 -0.193
C 1.954 -0.899 -1.085
N 3.803 -2.234 -1.920
H -1.332 -2.926 0.637
H -0.799 -1.754 1.845
C -2.220 4.234 0.470
C -1.037 -1.301 -1.584
H -1.379 -3.442 -1.537
N -2.042 3.263 2.487

Structure: C/C(=N/[C@H]1OC[C@@H](C(N)=O)C[C@]1(C)CCO)c1cc[nH]n1